**Computed geometry (gas phase, Å, at the energy minimum)**

21
C6H10O4S
C -0.790 2.381 -0.792
C -0.261 -0.882 0.977
H 0.157 -0.954 -1.081
C 1.345 0.638 -0.144
O 1.523 1.186 1.128
H -0.787 2.581 0.276
H -1.462 1.567 -1.045
H -1.039 3.281 -1.350
O -1.503 -2.620 -0.266
H -2.098 -1.869 1.617
H 0.246 -3.556 0.489
H -1.351 -4.208 1.139
S 0.849 1.955 -1.286
H 2.290 0.309 -0.597
O 0.819 1.412 -2.612
C -1.225 -2.002 0.987
H -0.058 -0.396 1.922
C -0.797 -3.380 0.716
H 2.072 1.972 1.022
O 1.713 3.063 -0.971
C 0.357 -0.475 -0.131
SMILES: CS(=O)(=O)[C@@H](O)/C=C/[C@@H]1CO1

21
C6H10O4S
O -0.984 2.148 2.232
C 0.424 -3.536 -1.028
H 1.766 2.805 1.519
S -0.420 2.368 0.933
H -2.205 1.359 -0.101
C 1.302 1.990 0.968
H 1.671 1.961 -0.054
H 0.265 -0.803 -1.474
C -0.825 -0.239 0.230
O -0.659 1.405 -1.494
H -1.210 -0.518 1.203
O 1.504 -2.933 -0.319
H 1.453 1.042 1.473
C -1.133 1.151 -0.205
C -0.120 -1.098 -0.506
O -0.585 3.635 0.270
C 0.171 -2.469 -0.058
H 0.210 -4.561 -0.754
H -0.209 -2.746 0.918
H -0.800 2.343 -1.667
H 0.385 -3.304 -2.085
SMILES: CS(=O)(=O)[C@@H](O)/C=C/[C@H]1CO1

20
C6H9NO3S
C 0.828 -1.700 -3.118
O -2.215 0.924 0.686
S -0.124 -0.265 1.737
H -0.125 2.019 2.273
O 0.879 -1.208 1.333
H 0.945 0.858 -2.382
C 0.648 1.265 2.152
O -1.056 -0.597 2.781
N 0.875 -2.043 -4.221
C 0.768 -1.238 -1.730
H 1.160 1.089 3.095
H 1.354 1.531 1.372
H 0.048 -1.844 -1.185
H 1.734 -1.427 -1.259
C 0.443 0.229 -1.660
C -0.381 0.806 -0.785
H -0.526 1.878 -0.811
H -1.475 -0.891 -0.015
C -1.149 0.111 0.288
H -2.630 0.503 1.448
SMILES: CS(=O)(=O)[C@@H](O)/C=C\CC#N